Bonds broken and formed, computed (gas phase, 298.15 K, bond dissociation enthalpies in kJ/mol, ±2 kJ/mol):

COC(=O)c1cnc([N+](=O)[O-])cn1 + hydrogen sulfide (S) -> COC(=O)c1cnc(S)cn1 + O=[NH+][O-]: ΔH -5.9 kJ/mol
  broken: C-N in COC(=O)c1cnc([N+](=O)[O-])cn1 265.5, S-H in hydrogen sulfide (S) 380.5
  formed: C-S in COC(=O)c1cnc(S)cn1 357.4, N-H in O=[NH+][O-] 294.5